# Enthalpies of isomers (calculated, isolated molecules, 298.15 K, ±0.4 kcal/mol)

## C13H19F3N2OP2S

| isomer | relative enthalpy (kcal/mol) |
| --- | --- |
| C=Cc1sc([P@](C)CC(F)(F)F)cc1C(=O)C[P@@](C)CNN | 0.0 |
| C=Cc1sc([P@](C)CC(F)(F)F)cc1C(=O)C[P@](C)CNN | 1.9 |

## C9H18NOP

| isomer | relative enthalpy (kcal/mol) |
| --- | --- |
| C=CCCC(=O)N(C)CP(C)C | 0.0 |
| CN(CP(C)C)C(=O)CC1CC1 | 6.7 |
| CP(C)COC(=N)CC1CCC1 | 14.0 |
| C=CCC/N=C(\CP(C)C)OC | 15.3 |